**Conformers, calculated (isolated molecules, atoms numbered as in the SMILES, hydrogens last, ±0.4 kJ/mol)**

CS[C@]12CCCC[C@H](NC(=O)COC(=O)c3nn[nH]n3)[C@H]1S2:

{"conformer": "1", "shape": "C1-S2-C3-C4 -77°; C7-C8-N9-C10 75°; C8-N9-C10-O11 5°; N9-C10-C12-O13 4°; C10-C12-O13-C14 -118°", "energy_above_the_lowest_kj_per_mol": 0.00}
{"conformer": "2", "shape": "C1-S2-C3-C4 -76°; C7-C8-N9-C10 77°; C8-N9-C10-O11 -2°; N9-C10-C12-O13 -1°; C10-C12-O13-C14 -178°", "energy_above_the_lowest_kj_per_mol": 6.62}
{"conformer": "3", "shape": "C1-S2-C3-C4 -78°; C7-C8-N9-C10 83°; C8-N9-C10-O11 -3°; N9-C10-C12-O13 -66°; C10-C12-O13-C14 87°; hydrogen bond N9-H···O15 2.05 Å", "energy_above_the_lowest_kj_per_mol": 22.69}
{"conformer": "4", "shape": "C1-S2-C3-C4 -78°; C7-C8-N9-C10 77°; C8-N9-C10-O11 -1°; N9-C10-C12-O13 62°; C10-C12-O13-C14 -87°; hydrogen bond N9-H···O15 2.06 Å", "energy_above_the_lowest_kj_per_mol": 24.24}
{"conformer": "5", "shape": "C1-S2-C3-C4 -75°; C7-C8-N9-C10 133°; C8-N9-C10-O11 -1°; N9-C10-C12-O13 159°; C10-C12-O13-C14 -67°", "energy_above_the_lowest_kj_per_mol": 24.69}

CS[C@]12CCCC[C@H](NC(=O)COC(=O)c3nn[nH]n3)[C@@H]1S2:

{"conformer": "1", "shape": "C1-S2-C3-C4 -91°; C7-C8-N9-C10 131°; C8-N9-C10-O11 -11°; N9-C10-C12-O13 -13°; C10-C12-O13-C14 -85°", "energy_above_the_lowest_kj_per_mol": 0.00}
{"conformer": "2", "shape": "C1-S2-C3-C4 -88°; C7-C8-N9-C10 84°; C8-N9-C10-O11 2°; N9-C10-C12-O13 -180°; C10-C12-O13-C14 74°", "energy_above_the_lowest_kj_per_mol": 14.43}
{"conformer": "3", "shape": "C1-S2-C3-C4 44°; C7-C8-N9-C10 81°; C8-N9-C10-O11 -3°; N9-C10-C12-O13 2°; C10-C12-O13-C14 -96°", "energy_above_the_lowest_kj_per_mol": 24.28}
{"conformer": "4", "shape": "C1-S2-C3-C4 -86°; C7-C8-N9-C10 79°; C8-N9-C10-O11 -3°; N9-C10-C12-O13 -169°; C10-C12-O13-C14 70°", "energy_above_the_lowest_kj_per_mol": 27.77}
{"conformer": "5", "shape": "C1-S2-C3-C4 -86°; C7-C8-N9-C10 78°; C8-N9-C10-O11 -3°; N9-C10-C12-O13 -170°; C10-C12-O13-C14 70°", "energy_above_the_lowest_kj_per_mol": 28.28}

CS[C@]12CCCC[C@]1(NN)NCO[C@H]2COc1ncncc1O:

{"conformer": "1", "shape": "C1-S2-C3-C4 -51°; C7-C8-N9-N10 -140°; C8-N9-N10-H36 61°; O13-C14-C15-O16 59°; C14-C15-O16-C17 168°; hydrogen bond N10-H···O13 2.02 Å", "energy_above_the_lowest_kj_per_mol": 0.00}
{"conformer": "2", "shape": "C1-S2-C3-C4 -55°; C7-C8-N9-N10 -62°; C8-N9-N10-H36 -31°; O13-C14-C15-O16 -62°; C14-C15-O16-C17 -177°; hydrogen bond N9-H···O13 2.12 Å", "energy_above_the_lowest_kj_per_mol": 0.51}
{"conformer": "3", "shape": "C1-S2-C3-C4 -44°; C7-C8-N9-N10 -63°; C8-N9-N10-H36 -151°; O13-C14-C15-O16 -73°; C14-C15-O16-C17 -78°; S2 on C3 axial; C14 on C3 equatorial; N9 on C8 axial; N11 on C8 equatorial; S2 on C3 axial; C4 on C3 equatorial; C7 on C8 equatorial; N9 on C8 axial; C15 on C14 axial", "energy_above_the_lowest_kj_per_mol": 0.86}
{"conformer": "4", "shape": "C1-S2-C3-C4 -163°; C7-C8-N9-N10 -62°; C8-N9-N10-H36 -29°; O13-C14-C15-O16 63°; C14-C15-O16-C17 151°; hydrogen bond N9-H···O13 2.10 Å", "energy_above_the_lowest_kj_per_mol": 2.87}
{"conformer": "5", "shape": "C1-S2-C3-C4 -166°; C7-C8-N9-N10 -59°; C8-N9-N10-H36 90°; O13-C14-C15-O16 -152°; C14-C15-O16-C17 -132°; S2 on C3 axial; C14 on C3 equatorial; N9 on C8 axial; N11 on C8 equatorial; S2 on C3 axial; C4 on C3 equatorial; C7 on C8 equatorial; N9 on C8 axial; C15 on C14 axial", "energy_above_the_lowest_kj_per_mol": 5.41}

CS[C@]12CCCC[C@]1(NN)NCO[C@@H]2COc1ncncc1O:

{"conformer": "1", "shape": "C1-S2-C3-C4 -39°; C7-C8-N9-N10 -68°; C8-N9-N10-H36 -106°; O13-C14-C15-O16 61°; C14-C15-O16-C17 179°; hydrogen bond N9-H···O13 2.16 Å", "energy_above_the_lowest_kj_per_mol": 0.00}
{"conformer": "2", "shape": "C1-S2-C3-C4 -38°; C7-C8-N9-N10 -54°; C8-N9-N10-H36 -74°; O13-C14-C15-O16 61°; C14-C15-O16-C17 175°; hydrogen bond N9-H···O13 2.13 Å", "energy_above_the_lowest_kj_per_mol": 2.81}
{"conformer": "3", "shape": "C1-S2-C3-C4 -41°; C7-C8-N9-N10 -67°; C8-N9-N10-H36 -149°; O13-C14-C15-O16 -62°; C14-C15-O16-C17 -178°", "energy_above_the_lowest_kj_per_mol": 11.54}
{"conformer": "4", "shape": "C1-S2-C3-C4 -39°; C7-C8-N9-N10 -72°; C8-N9-N10-H36 -87°; O13-C14-C15-O16 60°; C14-C15-O16-C17 174°", "energy_above_the_lowest_kj_per_mol": 17.08}
{"conformer": "5", "shape": "C1-S2-C3-C4 -41°; C7-C8-N9-N10 -122°; C8-N9-N10-H36 -84°; O13-C14-C15-O16 -62°; C14-C15-O16-C17 -179°", "energy_above_the_lowest_kj_per_mol": 17.30}

CS[C@]12CCCC[C@@]1(NN)NCO[C@@H]2COc1ncncc1O:

{"conformer": "1", "shape": "C1-S2-C3-C4 -176°; C7-C8-N9-N10 152°; C8-N9-N10-H36 130°; O13-C14-C15-O16 70°; C14-C15-O16-C17 81°; S2 on C3 equatorial; C14 on C3 axial; N9 on C8 axial; N11 on C8 equatorial; S2 on C3 axial; C4 on C3 equatorial; C7 on C8 axial; N9 on C8 equatorial; C15 on C14 equatorial", "energy_above_the_lowest_kj_per_mol": 0.00}
{"conformer": "2", "shape": "C1-S2-C3-C4 38°; C7-C8-N9-N10 56°; C8-N9-N10-H36 33°; O13-C14-C15-O16 71°; C14-C15-O16-C17 -180°; S2 on C3 equatorial; C14 on C3 axial; N9 on C8 axial; N11 on C8 equatorial; S2 on C3 axial; C4 on C3 equatorial; C7 on C8 axial; N9 on C8 equatorial; C15 on C14 equatorial; hydrogen bond N10-H···N11 2.24 Å", "energy_above_the_lowest_kj_per_mol": 8.98}
{"conformer": "3", "shape": "C1-S2-C3-C4 38°; C7-C8-N9-N10 56°; C8-N9-N10-H36 30°; O13-C14-C15-O16 70°; C14-C15-O16-C17 -142°; S2 on C3 equatorial; C14 on C3 axial; N9 on C8 axial; N11 on C8 equatorial; S2 on C3 axial; C4 on C3 equatorial; C7 on C8 axial; N9 on C8 equatorial; C15 on C14 equatorial; hydrogen bond N10-H···N11 2.25 Å; hydrogen bond O23-H···O13 1.84 Å", "energy_above_the_lowest_kj_per_mol": 19.10}
{"conformer": "4", "shape": "C1-S2-C3-C4 26°; C7-C8-N9-N10 63°; C8-N9-N10-H36 81°; O13-C14-C15-O16 60°; C14-C15-O16-C17 -98°", "energy_above_the_lowest_kj_per_mol": 19.93}
{"conformer": "5", "shape": "C1-S2-C3-C4 -164°; C7-C8-N9-N10 -66°; C8-N9-N10-H36 150°; O13-C14-C15-O16 58°; C14-C15-O16-C17 -97°; S2 on C3 equatorial; C14 on C3 axial; N9 on C8 axial; N11 on C8 equatorial; S2 on C3 axial; C4 on C3 equatorial; C7 on C8 axial; N9 on C8 equatorial; C15 on C14 equatorial", "energy_above_the_lowest_kj_per_mol": 20.84}

CS[C@]12CCCC[C@]1(P(C)C)[C@](N)(P(C)C)C[C@@H](S(C)(=O)=O)N2:

{"conformer": "1", "shape": "C1-S2-C3-C4 -57°; C7-C8-P9-C10 -22°; C8-C12-N13-H41 -79°; C8-C12-P14-C15 97°; C17-C18-S19-C20 59°; S2 on C3 axial; N23 on C3 equatorial; P9 on C8 axial; C12 on C8 equatorial; S2 on C3 axial; C4 on C3 equatorial; C7 on C8 equatorial; P9 on C8 axial; N13 on C12 equatorial; P14 on C12 axial; S19 on C18 equatorial", "energy_above_the_lowest_kj_per_mol": 0.00}
{"conformer": "2", "shape": "C1-S2-C3-C4 -52°; C7-C8-P9-C10 83°; C8-C12-N13-H41 -166°; C8-C12-P14-C15 -165°; C17-C18-S19-C20 -77°; S2 on C3 axial; N23 on C3 equatorial; P9 on C8 axial; C12 on C8 equatorial; S2 on C3 axial; C4 on C3 equatorial; C7 on C8 equatorial; P9 on C8 axial; N13 on C12 equatorial; P14 on C12 axial; S19 on C18 equatorial", "energy_above_the_lowest_kj_per_mol": 12.85}
{"conformer": "3", "shape": "C1-S2-C3-C4 -58°; C7-C8-P9-C10 78°; C8-C12-N13-H41 -53°; C8-C12-P14-C15 -174°; C17-C18-S19-C20 -77°", "energy_above_the_lowest_kj_per_mol": 32.69}
{"conformer": "4", "shape": "C1-S2-C3-C4 -59°; C7-C8-P9-C10 154°; C8-C12-N13-H41 -45°; C8-C12-P14-C15 -176°; C17-C18-S19-C20 -67°; hydrogen bond N13-H···O21 2.08 Å", "energy_above_the_lowest_kj_per_mol": 37.48}
{"conformer": "5", "shape": "C1-S2-C3-C4 -55°; C7-C8-P9-C10 -168°; C8-C12-N13-H41 -177°; C8-C12-P14-C15 173°; C17-C18-S19-C20 177°; hydrogen bond N13-H···O21 2.16 Å", "energy_above_the_lowest_kj_per_mol": 43.66}